Conformers, calculated (isolated molecules, atoms numbered as in the SMILES, hydrogens last, from a machine-learned potential, ±0.1 kcal/mol)

C[C@@]1(S)CCCCCN1:

conformer: shape; energy above the lowest (kcal/mol)
- 1: C1-C2-S3-H13 -49°; 0.00
- 2: C1-C2-S3-H13 179°; 0.20
- 3: C1-C2-S3-H13 179°; 2.33
- 4: C1-C2-S3-H13 61°; 3.08
- 5: C1-C2-S3-H13 -54°; 4.41

C[C@@]1(S)CCCCS1:

conformer: shape | energy above the lowest (kcal/mol)
- 1: C1-C2-S3-H12 -60°; C1 on C2 equatorial; S3 on C2 axial | 0.00
- 2: C1-C2-S3-H12 -180°; C1 on C2 axial; S3 on C2 equatorial | 1.24
- 3: C1-C2-S3-H12 -174°; C1 on C2 equatorial; S3 on C2 axial | 1.38
- 4: C1-C2-S3-H12 -56°; C1 on C2 axial; S3 on C2 equatorial | 1.72
- 5: C1-C2-S3-H12 45° | 6.01

C[C@@]1(S)COC[C@@H]1C#N:

conformer: shape; energy above the lowest (kcal/mol)
- 1: C1-C2-S3-H13 -62°; 0.00
- 2: C1-C2-S3-H13 -177°; 0.45
- 3: C1-C2-S3-H13 72°; 2.13